Calculated effects of one substituent (gas phase, 298.15 K, ±2 kJ/mol):

Bond dissociation enthalpy

substituent: molecule; product; bond dissociation enthalpy (kJ/mol)
tert-butyl: CC(C)(C)c1ccc2nc(C(C)(C)C)[nH]c2c1; CC(C)(C)C1=Nc2ccc(C(C)(C)C)cc2[N]1 + [H]; 404
aminomethyl: CC(C)(C)c1nc2ccc(CN)cc2[nH]1; CC(C)(C)C1=Nc2ccc(CN)cc2[N]1 + [H]; 406
methyl: Cc1ccc2nc(C(C)(C)C)[nH]c2c1; Cc1ccc2c(c1)[N]C(C(C)(C)C)=N2 + [H]; 407
hydroxymethyl: CC(C)(C)c1nc2ccc(CO)cc2[nH]1; CC(C)(C)C1=Nc2ccc(CO)cc2[N]1 + [H]; 408
chloro: CC(C)(C)c1nc2ccc(Cl)cc2[nH]1; CC(C)(C)C1=Nc2ccc(Cl)cc2[N]1 + [H]; 413
fluoro: CC(C)(C)c1nc2ccc(F)cc2[nH]1; CC(C)(C)C1=Nc2ccc(F)cc2[N]1 + [H]; 414
carbamoyl: CC(C)(C)c1nc2ccc(C(N)=O)cc2[nH]1; CC(C)(C)C1=Nc2ccc(C(N)=O)cc2[N]1 + [H]; 416
trifluoromethyl: CC(C)(C)c1nc2ccc(C(F)(F)F)cc2[nH]1; CC(C)(C)C1=Nc2ccc(C(F)(F)F)cc2[N]1 + [H]; 419

substituent: molecule; product; bond dissociation enthalpy (kJ/mol)
amino: NCCCCCC(F)(F)F; [CH2]N + [CH2]CCCC(F)(F)F; 342
formyl: O=CCCCCCC(F)(F)F; [CH2]C=O + [CH2]CCCC(F)(F)F; 346
acetamido: CC(=O)NCCCCCC(F)(F)F; [CH2]NC(C)=O + [CH2]CCCC(F)(F)F; 347
carbamoyl: NC(=O)CCCCCC(F)(F)F; [CH2]C(N)=O + [CH2]CCCC(F)(F)F; 362
methoxy: COCCCCCC(F)(F)F; [CH2]OC + [CH2]CCCC(F)(F)F; 363
isopropyl: CC(C)CCCCCC(F)(F)F; [CH2]C(C)C + [CH2]CCCC(F)(F)F; 370
acetoxy: CC(=O)OCCCCCC(F)(F)F; [CH2]OC(C)=O + [CH2]CCCC(F)(F)F; 372
hydroxymethyl: OCCCCCCC(F)(F)F; [CH2]CO + [CH2]CCCC(F)(F)F; 374

Deprotonation enthalpy

substituent: molecule; product; deprotonation enthalpy (kJ/mol)
carboxy: C#CCNC(=O)NCC(=O)O; C#CC[N-]C(=O)NCC(=O)O; 1403
methylsulfonyl: C#CCNC(=O)NCS(C)(=O)=O; C#CC[N-]C(=O)NCS(C)(=O)=O; 1424
carbamoyl: C#CCNC(=O)NCC(N)=O; C#CC[N-]C(=O)NCC(N)=O; 1437
cyano: C#CCNC(=O)NCC#N; C#CC[N-]C(=O)NCC#N; 1438
mercapto: C#CCNC(=O)NCS; C#CC[N-]C(=O)NCS; 1457
amino: C#CCNC(=O)NCN; C#CC[N-]C(=O)NCN; 1471
methoxycarbonyl: C#CCNC(=O)NCC(=O)OC; C#CC[N-]C(=O)NCC(=O)OC; 1479
isopropyl: C#CCNC(=O)NCC(C)C; C#CC[N-]C(=O)NCC(C)C; 1482